A relaxed molecule: calculated positions (Å); atoms in no particular order

atom x y z
H1 0.711 0.682 2.022
H2 -0.563 1.693 1.365
C3 0.710 0.885 -0.080
H4 0.634 0.600 -2.195
C5 0.318 -1.267 -1.260
H6 -0.941 0.406 -1.394
H7 -1.714 -0.187 1.938
F8 -0.244 -1.859 -2.328
C9 0.129 0.216 -1.311
C10 -0.040 0.743 1.232
N11 -1.023 -0.329 1.216
O12 1.717 1.547 -0.151
O13 0.885 -1.909 -0.443
H14 -0.582 -1.221 1.389

Bonds of each atom but hydrogen, with their lengths:
C3: C9 1.517, C10 1.518, O12 1.207
C5: F8 1.344, C9 1.496, O13 1.184
F8: C5 1.344
C9: C3 1.517, H4 1.088, C5 1.496, H6 1.090
C10: H1 1.092, H2 1.093, C3 1.518, N11 1.455
N11: H7 1.009, C10 1.455, H14 1.010
O12: C3 1.207
O13: C5 1.184

Double bonds: C3=O12, C5=O13

SMILES: NCC(=O)CC(=O)F

Atoms in the order of the SMILES: N11, C10, C3, O12, C9, C5, O13, F8